A relaxed molecule, computed positions (Å). Atoms in the order of the SMILES, hydrogens last

**C/N=C(/C=O)CCC(C)=O**

atom x y z
C1 0.576 0.410 -2.724
N2 1.193 1.113 -1.611
C3 0.535 1.282 -0.530
C4 1.288 2.058 0.502
O5 0.818 2.399 1.563
C6 -0.873 0.868 -0.200
C7 -0.950 -0.095 0.983
C8 -0.367 -1.460 0.699
C9 -0.165 -2.357 1.889
O10 -0.081 -1.812 -0.426
H11 1.297 0.338 -3.531
H12 0.261 -0.588 -2.422
H13 -0.295 0.958 -3.090
H14 2.317 2.310 0.199
H15 -1.344 0.418 -1.070
H16 -1.427 1.771 0.064
H17 -0.464 0.329 1.862
H18 -1.995 -0.251 1.267
H19 -1.054 -2.368 2.520
H20 0.653 -1.965 2.494
H21 0.076 -3.363 1.560

Bonds of each atom but hydrogen, with their lengths:
C1: N2 1.454, H11 1.085, H12 1.089, H13 1.092
N2: C1 1.454, C3 1.277
C3: N2 1.277, C4 1.495, C6 1.504
C4: C3 1.495, O5 1.210, H14 1.102
O5: C4 1.210
C6: C3 1.504, C7 1.527, H15 1.087, H16 1.092
C7: C6 1.527, C8 1.511, H17 1.090, H18 1.094
C8: C7 1.511, C9 1.504, O10 1.213
C9: C8 1.504, H19 1.090, H20 1.090, H21 1.086
O10: C8 1.213

Double bonds: N2=C3, C4=O5, C8=O10